Computed enthalpies of isomers (isolated molecules, 298.15 K)

**C5H8BNO4 (±0.9 kJ/mol)**

isomer: relative enthalpy (kJ/mol)
NC(=O)/C=C/C(=O)CB(O)O: 0
NC(=O)/C=C\C(=O)CB(O)O: 11

**C17H29F3N2O (±1.4 kJ/mol)**

C[C@@H]1CCCCCC[C@@H]1[C@@H](C[C@@]1(O)N[C@H]2CC[C@H]2N1)C(F)(F)F: 0
C[C@@H]1CCCCCC[C@@H]1[C@@H](C[C@]1(O)N[C@H]2CC[C@H]2N1)C(F)(F)F: 1
C[C@@H]1CCCCCC[C@@H]1[C@@H](CC1(O)N[C@@H]2CC[C@H]2N1)C(F)(F)F: 113
C[C@@H]1CCCCCC[C@@H]1[C@@H](CC1(O)N[C@H]2CC[C@@H]2N1)C(F)(F)F: 115

**C5H11BO2S (±0.8 kJ/mol)**

OB(O)[C@@H]1CC[C@@H](S)C1: 0
OB(O)[C@@H]1CC[C@H](S)C1: 1

**C10H19OP (±0.9 kJ/mol)**

CP(C)CC(=O)/C=C/C(C)(C)C: 0
CP(C)CC(=O)/C=C\C(C)(C)C: 23

**C7H10O (±0.8 kJ/mol)**

CC#CC/C=C/OC: 0
CC#CC/C=C\OC: 6

**C13H22N5O3P (±1.3 kJ/mol)**

CP(C)[C@@]1([N+](=O)[O-])C[C@@H](Oc2cc3c([nH]2)C[C@H](N)C3)NCN1: 0
CP(C)[C@@]1([N+](=O)[O-])C[C@@H](Oc2cc3c([nH]2)C[C@@H](N)C3)NCN1: 2
CP(C)[C@@]1([N+](=O)[O-])C[C@H](Oc2cc3c([nH]2)C[C@@H](N)C3)NCN1: 3
CP(C)[C@@]1([N+](=O)[O-])C[C@H](Oc2cc3c([nH]2)C[C@H](N)C3)NCN1: 6

**C8H16N2O (±0.9 kJ/mol)**

CN[C@H]1C[C@@H](C)N[C@@H](C=O)C1: 0
CN[C@@H]1C[C@H](C)N[C@@H](C=O)C1: 1
CN[C@@H]1C[C@@H](C)N[C@H](C=O)C1: 11

**C18H27N5O (±4 kJ/mol)**

O=C(N[C@@H]1CCCNC1)[C@]12CCc3nccnc3C[C@@H]1CCCN2: 0
c1nnc2c(n1)[C@@]1(CN[C@@]34CCCC[C@@H]3CCOC4)CCN[C@H]1C2: 181
C(=N\[C@@]12CCCC[C@@H]1[C@H]1NCCC[C@H]1OCNC2)/c1ccncn1: 199